Pair of linked rings of single atoms of S and Zn, Zn12S12, calculated

Start (Å):
S (4.06, 0.06, -0.03); Zn (3.40, 1.93, -0.08); S (1.83, 3.30, 0.10); Zn (0.07, 3.85, -0.01); S (-1.96, 3.55, 0.05); Zn (-3.33, 1.95, 0.12); S (-3.67, -0.09, 0.00); Zn (-3.26, -1.94, -0.08); S (-2.02, -3.43, -0.00); Zn (-0.01, -3.87, 0.02); S (1.80, -3.38, 0.08); Zn (3.30, -1.97, 0.05); S (7.95, 0.13, -0.05); Zn (7.32, 0.09, 1.93); S (5.99, 0.05, 3.33); Zn (4.03, 0.07, 3.93); S (1.91, 0.01, 3.54); Zn (0.72, 0.07, 1.91); S (0.25, 0.02, -0.05); Zn (0.69, -0.00, -1.94); S (2.09, 0.10, -3.34); Zn (4.07, -0.14, -3.87); S (5.87, -0.02, -3.30); Zn (7.35, 0.04, -2.00)

Relaxed: Zn12S12
Energy released: 17.7 eV, ±2%

Spider of single atoms of S, S39

Start (Å):
S (2.36, -0.02, 0.07); S (1.34, 1.73, 0.01); S (-0.50, 2.03, -0.05); S (-1.87, 0.89, -0.07); S (-1.91, -0.87, -0.09); S (-0.48, -2.06, -0.02); S (1.47, -1.76, -0.00); S (3.93, 1.72, 1.02); S (5.71, 2.40, 1.74); S (7.08, 2.99, 0.12); S (8.39, 3.44, -1.48); S (1.63, 3.96, 1.02); S (2.38, 5.73, 1.70); S (2.76, 6.97, 0.07); S (3.32, 8.26, -1.41); S (-1.69, 4.00, 1.08); S (-2.46, 5.49, 1.75); S (-2.94, 6.98, 0.01); S (-3.58, 8.27, -1.47); S (-3.99, 1.51, 1.08); S (-5.65, 2.35, 1.73); S (-6.92, 2.83, 0.15); S (-8.23, 3.41, -1.49); S (-3.91, -1.69, 1.00); S (-5.73, -2.35, 1.73); S (-7.06, -3.00, 0.26); S (-8.31, -3.60, -1.49); S (-1.61, -4.04, 1.10); S (-2.29, -5.70, 1.82); S (-2.83, -7.10, 0.23); S (-3.39, -8.31, -1.42); S (1.71, -4.00, 1.25); S (2.35, -5.76, 1.71); S (2.88, -7.02, 0.19); S (3.55, -8.28, -1.54); S (3.99, -1.65, 0.98); S (5.67, -2.23, 1.76); S (7.05, -2.85, 0.00); S (8.38, -3.42, -1.49)

Relaxed: S7, 5 S4 and 6 S2
Energy released: 3089 kJ/mol, ±2%

Heated to 2200 K, 1.5 ps at each temperature: S7, 3 S4 and 10 S2

Table of single atoms of Si, Si22

Start (Å):
Si -4.13 -2.81 0.01
Si -2.20 -2.62 0.01
Si -0.13 -2.74 0.07
Si 1.85 -2.87 -0.06
Si 3.68 -2.80 0.09
Si 4.16 -1.12 0.04
Si 4.15 0.72 0.03
Si 4.04 2.67 0.00
Si 2.20 2.72 0.01
Si 0.27 2.85 -0.04
Si -1.83 2.67 -0.04
Si -3.77 2.72 -0.01
Si -4.22 1.21 -0.01
Si -4.13 -0.82 0.13
Si -4.08 -2.75 -2.13
Si -4.07 -2.58 -4.08
Si -4.11 2.69 -2.00
Si -4.08 2.72 -4.09
Si 4.11 -2.72 -2.08
Si 3.99 -2.78 -4.05
Si 4.10 2.67 -2.12
Si 4.06 2.83 -4.08

Relaxed: Si22
Energy released: 43.3 eV, ±2%

Relaxed positions (Å):
Si (-3.68, -2.41, 0.41); Si (-1.31, -1.70, 0.34); Si (0.28, -3.39, 0.51); Si (1.37, -3.80, -1.50); Si (3.69, -3.86, -1.06); Si (2.43, -2.40, 0.37); Si (1.86, -0.19, -0.54); Si (3.07, 1.80, -0.79); Si (1.30, 2.14, -2.35); Si (-0.25, 3.97, -1.87); Si (-1.42, 3.32, 0.05); Si (-3.79, 3.55, -0.30); Si (-2.92, 1.36, -0.07); Si (-2.85, -0.43, 1.48); Si (-3.22, -0.81, -1.16); Si (-0.28, -0.52, -1.41); Si (-2.51, 3.31, -2.37); Si (-1.09, 1.62, -1.71); Si (3.01, -1.87, -2.12); Si (1.02, -1.10, -3.26); Si (3.32, 0.35, -2.66); Si (1.77, 0.93, -4.35)

Wheel of single atoms of C and N, C22N4

Start (Å):
C 3.95 -0.02 0.06
C 3.63 1.34 0.05
C 2.90 2.41 0.01
C 2.05 3.31 -0.06
C 0.64 3.85 -0.02
C -0.60 3.69 -0.05
C -1.90 3.37 -0.13
C -2.98 2.48 -0.00
C -3.52 1.21 0.14
C -3.96 0.13 -0.08
C -3.53 -1.34 0.03
C -2.91 -2.39 -0.08
C -2.00 -3.42 -0.04
C -0.74 -3.73 0.02
C 0.69 -3.73 -0.06
C 1.90 -3.39 0.01
C 2.86 -2.33 0.11
C 3.49 -1.35 -0.04
N -1.35 -0.05 -0.02
N 0.05 -0.01 0.07
N 1.30 -0.03 -0.00
N 2.48 0.05 0.02
C 0.00 -2.65 -0.03
C -0.03 -1.38 0.02
C 0.05 1.34 0.01
C -0.02 2.53 0.04

Relaxed: C22N4
Energy released: 718 kcal/mol, ±2%

Relaxed positions (Å):
C (3.93, 0.61, 0.57); C (4.58, 1.69, -0.15); C (3.95, 2.60, -0.70); C (2.62, 2.90, -0.81); C (1.54, 2.52, -0.33); C (-0.83, 2.22, 0.03); C (-2.03, 2.35, -0.26); C (-3.25, 2.01, -0.62); C (-4.16, 1.19, -0.90); C (-4.69, 0.01, -1.16); C (-4.48, -1.24, -1.17); C (-3.83, -2.35, -1.09); C (-2.70, -2.90, -0.76); C (-1.49, -3.14, -0.45); C (0.96, -2.87, 0.11); C (2.15, -2.57, 0.11); C (3.26, -1.79, 0.14); C (3.92, -0.77, 0.21); N (-1.62, -0.37, 0.60); N (-0.30, -0.23, 1.59); N (1.90, 0.27, 1.55); N (2.93, 1.09, 1.27); C (-0.41, -2.55, 0.13); C (-0.72, -1.23, 0.68); C (0.75, 0.64, 1.11); C (0.47, 1.84, 0.28)

Heated to 2200 K, 1.5 ps at each temperature: C22N2 and N2 (nitrogen)

Wheel of single atoms of H, O and S, H8S9O9

Start (Å):
S 4.40 -0.04 -0.05
O 3.89 1.40 0.08
S 2.17 3.72 -0.04
O 0.74 4.02 -0.05
H -0.75 4.18 0.08
S -2.12 3.81 -0.05
O -3.30 2.68 -0.04
H -3.88 1.29 -0.02
S -4.32 0.07 0.03
O -3.97 -1.49 -0.01
H -3.18 -2.57 0.01
S -2.16 -3.72 0.11
O -0.69 -4.14 0.02
H 0.69 -4.15 -0.07
S 2.19 -3.75 0.09
O 3.24 -2.74 0.01
H 4.00 -1.40 0.03
S -2.95 -0.02 0.03
O -1.44 -0.00 -0.15
H -0.00 0.13 0.04
S 1.44 -0.04 -0.06
O 2.92 0.07 -0.04
H -0.06 -2.88 0.05
S 0.05 -1.35 -0.07
O -0.02 1.41 0.04
H -0.02 2.92 -0.02

Relaxed: 2 H2S2O2, HSO2, HS2O and 2 HSO
Energy released: 1126 kcal/mol, ±2%

Relaxed positions (Å):
S 4.75 -0.94 1.52
O 4.54 0.04 2.57
S 1.98 0.53 -0.56
O 0.36 0.59 -0.24
H -0.01 2.38 1.32
S -1.06 3.21 1.59
O -2.17 2.69 0.72
H -4.41 1.83 1.05
S -4.75 0.54 1.19
O -3.54 -1.61 0.08
H -2.72 -2.10 0.31
S -0.81 -2.49 1.60
O -0.13 -1.06 1.90
H 3.44 -1.09 -1.49
S 2.19 -1.48 -1.08
O 2.37 -2.36 0.10
H 3.61 -1.72 1.45
S -3.12 -0.06 0.05
O -3.36 0.45 -1.30
H -2.01 0.95 -2.05
S -0.90 -0.01 -3.66
O 5.00 -0.54 0.14
H -0.22 -0.48 1.13
S -0.92 -1.77 -2.92
O -1.10 1.09 -2.44
H -0.12 0.79 -1.08

Wheel of single atoms of O and P, P22O5

Start (Å):
P 5.41 0.03 0.03
P 4.71 1.69 0.03
P 4.00 3.13 -0.10
P 2.73 4.67 0.14
P 0.92 5.04 -0.02
P -0.90 5.02 0.04
P -2.75 4.45 -0.09
P -3.93 3.30 -0.12
P -4.84 1.76 0.05
P -5.34 0.04 -0.09
P -4.91 -1.73 0.00
P -3.97 -3.24 0.12
P -2.68 -4.63 0.05
P -0.86 -5.03 0.13
P 0.87 -5.10 -0.02
P 2.68 -4.56 0.09
P 3.98 -3.16 0.13
P 4.94 -1.75 -0.07
O -3.56 0.08 0.04
O -1.76 0.02 0.06
O 0.02 0.01 0.00
O 1.77 0.00 0.04
O 3.57 0.01 -0.09
P -0.09 -3.58 -0.06
P 0.12 -1.74 0.11
P -0.02 1.77 0.05
P -0.08 3.52 0.05

Relaxed: P22O5
Energy released: 71.5 eV, ±2%

Heated to 2200 K, 1.5 ps at each temperature: P4O3, P6O, P4O, P4 and 2 P2